## Geometry, calculated (isolated molecules, Å, at the energy minimum)

### C#CCCOCc1ccc(N)cc1, C11H13NO

26
C#CCCOCc1ccc(N)cc1 C11H13NO
N 1.4444 -2.7675 -3.0012
H -1.3781 2.1837 0.9193
O 0.2187 1.2344 1.8212
C 1.1589 1.4978 0.7926
C -4.5580 0.7956 1.7672
C -3.4096 0.8315 2.1305
C 1.1632 -0.4091 -2.5063
H 1.9793 -3.5641 -2.6991
H 1.6391 -1.1241 1.2501
C 1.2525 0.3878 -0.2193
C -2.0050 0.8847 2.5268
C 1.4212 -1.7129 -2.0861
C 1.0765 0.6228 -1.5781
H -1.8647 1.6376 3.3023
H 1.7829 -2.9665 -0.3791
H 0.8646 1.6274 -1.9226
C 1.5900 -1.9570 -0.7193
H 0.9096 2.4376 0.2862
C -1.1092 1.2097 1.3440
H 2.1092 1.6320 1.3079
H -5.5726 0.7599 1.4576
H -1.2300 0.4546 0.5620
H -1.7004 -0.0743 2.9459
C 1.5102 -0.9195 0.1952
H 1.6904 -2.4970 -3.9385
H 1.0168 -0.2050 -3.5592

Rotational constants (GHz): 1.358, 0.366, 0.328

### COC(=O)CO/C=C/C=O, C6H8O4

18
COC(=O)CO/C=C/C=O C6H8O4
C 0.2305 1.0632 3.0554
H -2.0964 -0.6602 -2.9341
O -0.3751 0.1920 -2.1421
H 0.4370 0.3672 3.8893
C -1.7199 0.3124 -2.6308
C 0.5365 0.5469 1.7280
H 1.7561 -1.2811 -1.4430
H 1.6489 0.3069 -0.6719
O -1.1308 -1.2287 -0.5663
H -1.6606 0.9855 -3.4772
O 1.4022 -1.3640 0.5310
H 0.3366 1.1905 0.8843
H 1.1946 -1.2993 2.5166
C 1.2242 -0.6971 -0.6959
O -0.2169 2.1692 3.2724
H -2.3612 0.7206 -1.8549
C 1.0327 -0.6964 1.6333
C -0.2385 -0.6276 -1.0941

Rotational constants (GHz): 2.056, 0.725, 0.598

### FC(F)/C=C/c1ccco1, C7H6F2O

16
FC(F)/C=C/c1ccco1 C7H6F2O
H -1.1841 1.7174 -1.8741
H -0.9619 -2.5674 -2.3626
C 1.3507 0.5608 2.6700
H -1.8653 -0.3063 -3.5982
C 0.7876 -0.0929 1.4654
H 1.2188 1.6422 2.6763
H 0.1187 1.6984 0.6004
C -1.3589 -0.3890 -2.6538
C 0.1933 0.6219 0.5046
C -0.3806 0.0736 -0.6973
C -0.9251 -1.5341 -2.0724
C -1.0045 0.6634 -1.7563
O -0.3269 -1.2753 -0.8811
H 0.8814 -1.1685 1.4049
F 2.6830 0.2972 2.7768
F 0.7740 0.0584 3.7973

Rotational constants (GHz): 4.420, 0.529, 0.516

### FC(F)/C=C\c1ccco1, C7H6F2O

16
FC(F)/C=C\c1ccco1 C7H6F2O
C -0.4633 1.1263 -0.5688
H 2.3527 1.7460 -0.0945
C -2.3548 -0.5387 -0.3389
H -0.1812 2.1119 -0.9161
F -2.6899 -1.2448 -1.4578
C 1.6922 -1.2872 0.9222
C 1.9423 0.7895 0.1765
C 0.6456 0.4024 0.0036
F -3.5232 -0.2920 0.3197
C -1.7411 0.7579 -0.7331
H 3.6579 -0.3734 1.0557
H 1.7244 -2.2858 1.3161
H -2.4294 1.4452 -1.2062
O 0.4828 -0.8737 0.4593
H -1.7371 -1.1707 0.2872
C 2.6222 -0.3130 0.7751

Rotational constants (GHz): 3.230, 0.708, 0.645

### O=C(/C=C/CCl)CS, C5H7ClOS

15
O=C(/C=C/CCl)CS C5H7ClOS
H -1.9142 2.7427 -0.4099
C -2.0853 1.6754 -0.3000
H 0.7088 -2.3583 0.9882
H -0.6108 -0.1563 1.0763
C 0.9065 -0.7412 -0.4218
H 3.1858 -0.2346 1.1605
H 2.1921 -2.3960 0.0033
O 1.3988 -0.5614 -1.5161
S 2.3049 -0.9037 1.9130
H -2.3688 1.4530 0.7238
C -0.2720 0.0220 0.0632
C -0.9029 0.8879 -0.7328
C 1.4932 -1.7555 0.5314
Cl -3.4963 1.2911 -1.3364
H -0.5398 1.0350 -1.7429

Rotational constants (GHz): 3.557, 0.474, 0.441

### O=C(/C=C\CCl)CS, C5H7ClOS

15
O=C(/C=C\CCl)CS C5H7ClOS
C -1.6693 -0.8380 1.4263
H 2.2355 -0.9954 -2.2130
C -0.5465 0.4996 -0.3931
Cl -3.2507 -0.7562 2.2564
C 0.8195 0.0805 -0.0229
H 2.8909 0.5742 -0.1879
H -1.5272 -1.8683 1.1118
H -0.9018 -0.6040 2.1550
H -0.6473 1.1795 -1.2280
H 1.7951 1.8749 -0.7156
C 1.9623 0.7985 -0.7028
S 2.0516 0.3089 -2.4479
C -1.6452 0.0958 0.2592
O 1.0413 -0.8112 0.7762
H -2.6082 0.4614 -0.0737

Rotational constants (GHz): 4.995, 0.474, 0.451